# Bond strengths, calculated (isolated molecules, 298.15 K, ±3 kJ/mol)

## O=C(Nc1ncn[nH]1)C1CCCCc2nn[nH]c21

bond  radicals formed                                             bond dissociation enthalpy (kJ/mol)
C-N   O=[C]C1CCCCc2nn[nH]c21 + [NH]c1ncn[nH]1                     362
C-N   [NH]C(=O)C1CCCCc2nn[nH]c21 + [c]1ncn[nH]1                   509
C-C   O=[C]Nc1ncn[nH]1 + [CH]1CCCCc2nn[nH]c21                     326
N-H   O=C([N]c1ncn[nH]1)C1CCCCc2nn[nH]c21 + [H] (hydrogen atom)   415
C-H   O=C(Nc1n[c]n[nH]1)C1CCCCc2nn[nH]c21 + [H] (hydrogen atom)   499
N-H   O=C(NC1=NC=N[N]1)C1CCCCc2nn[nH]c21 + [H] (hydrogen atom)    447
C-H   O=C(Nc1ncn[nH]1)[C]1CCCCc2nn[nH]c21 + [H] (hydrogen atom)   331
C-H   O=C(Nc1ncn[nH]1)C1[CH]CCCc2nn[nH]c21 + [H] (hydrogen atom)  408
C-H   O=C(Nc1ncn[nH]1)C1C[CH]CCc2nn[nH]c21 + [H] (hydrogen atom)  410
C-H   O=C(Nc1ncn[nH]1)C1CC[CH]Cc2nn[nH]c21 + [H] (hydrogen atom)  416
C-H   O=C(Nc1ncn[nH]1)C1CCC[CH]c2nn[nH]c21 + [H] (hydrogen atom)  376
N-H   O=C(Nc1ncn[nH]1)C1CCCCC2=C1[N]N=N2 + [H] (hydrogen atom)    423

## CC(=O)CSC(=O)Cc1ccc(C)cc1

bond  radicals formed                                      bond dissociation enthalpy (kJ/mol)
C-C   [CH3] (methyl radical) + Cc1ccc(CC(=O)SC[C]=O)cc1    355
C-C   C[C]=O (acetyl radical) + [CH2]SC(=O)Cc1ccc(C)cc1    322
C-S   [CH2]C(C)=O + Cc1ccc(CC(=O)[S])cc1                   292
C-S   CC(=O)C[S] + Cc1ccc(C[C]=O)cc1                       320
C-C   CC(=O)CS[C]=O + [CH2]c1ccc(C)cc1                     301
C-C   [CH2]C(=O)SCC(C)=O + Cc1cc[c]cc1                     410
C-C   CC(=O)CSC(=O)Cc1cc[c]cc1 + [CH3] (methyl radical)    433
C-H   [CH2]C(=O)CSC(=O)Cc1ccc(C)cc1 + [H] (hydrogen atom)  400
C-H   CC(=O)[CH]SC(=O)Cc1ccc(C)cc1 + [H] (hydrogen atom)   364
C-H   CC(=O)CSC(=O)[CH]c1ccc(C)cc1 + [H] (hydrogen atom)   345
C-H   CC(=O)CSC(=O)Cc1[c]cc(C)cc1 + [H] (hydrogen atom)    472
C-H   CC(=O)CSC(=O)Cc1c[c]c(C)cc1 + [H] (hydrogen atom)    471
C-H   [CH2]c1ccc(CC(=O)SCC(C)=O)cc1 + [H] (hydrogen atom)  374